## Snake of single atoms of Si, Si12, computed

Start (Å):
Si (-0.00, -0.03, -0.02); Si (0.94, 1.68, -0.07); Si (2.66, 2.57, -0.01); Si (3.97, 1.38, 0.08); Si (5.07, -0.26, 0.00); Si (6.10, -1.88, 0.03); Si (7.83, -2.50, 0.12); Si (9.05, -1.23, 0.02); Si (10.07, 0.44, 0.02); Si (11.15, 2.06, -0.01); Si (12.89, 2.44, 0.02); Si (14.07, 0.88, -0.05)

Relaxed: Si12
Energy released: 24.1 eV, ±2%

Relaxed positions (Å):
Si 3.03 -0.22 0.59
Si 4.27 0.97 -1.16
Si 6.21 2.02 -0.04
Si 5.29 0.07 1.07
Si 4.53 -1.61 -0.60
Si 6.72 -1.90 0.37
Si 8.37 -1.25 -1.32
Si 6.35 -0.20 -1.40
Si 8.38 0.88 -0.25
Si 10.08 2.46 -0.40
Si 11.13 2.92 1.54
Si 9.46 1.40 1.74